Bond lengths and angles (computed, isolated molecules, atoms numbered as in the SMILES, hydrogens last)

**N#C[SiH2]OCC1CCC1**

bond: length (Å)
N1#C2: 1.160
C2-Si3: 1.857
Si3-O4: 1.617
O4-C5: 1.431
C5-C6: 1.506
C6-C7: 1.544
C7-C8: 1.545
C8-C9: 1.545
C9-C6: 1.544
Si3-H10: 1.462
Si3-H11: 1.471
C5-H12: 1.094
C5-H13: 1.094
C6-H14: 1.092
C7-H15: 1.088
C7-H16: 1.089
C8-H17: 1.087
C8-H18: 1.089
C9-H19: 1.089
C9-H20: 1.088

angle: value (degrees)
N1-C2-Si3: 178.3
C2-Si3-O4: 109.2
Si3-O4-C5: 122.7
O4-C5-C6: 109.7
C5-C6-C7: 119.3
C5-C6-C9: 119.5
C7-C6-C9: 88.3
C6-C7-C8: 88.0
C7-C8-C9: 88.3
C8-C9-C6: 88.0

**O=C(/C=C\C(F)F)Cc1cccs1**

bond: length (Å)
O1=C2: 1.213
C2-C3: 1.489
C3=C4: 1.336
C4-C5: 1.494
C5-F6: 1.363
C5-F7: 1.361
C2-C8: 1.518
C8-C9: 1.501
C9:C10: 1.369
C10:C11: 1.421
C11:C12: 1.366
C12:S13: 1.711
S13:C9: 1.717
C3-H14: 1.083
C4-H15: 1.083
C5-H16: 1.082
C8-H17: 1.092
C8-H18: 1.088
C10-H19: 1.080
C11-H20: 1.079
C12-H21: 1.076

angle: value (degrees)
O1-C2-C3: 123.5
O1-C2-C8: 121.3
C3-C2-C8: 115.2
C2-C3-C4: 125.8
C3-C4-C5: 126.8
C4-C5-F6: 108.0
C4-C5-F7: 108.7
F6-C5-F7: 106.7
C2-C8-C9: 109.6
C8-C9-C10: 127.4
C8-C9-S13: 121.7
C10-C9-S13: 110.9
C9-C10-C11: 112.8
C10-C11-C12: 112.5

**CC(C)c1cc2ccc(S)cc2o1**

bond: length (Å)
C1-C2: 1.529
C2-C3: 1.522
C2-C4: 1.489
C4:C5: 1.354
C5:C6: 1.441
C6:C7: 1.396
C7:C8: 1.386
C8:C9: 1.406
C9-S10: 1.766
C9:C11: 1.391
C11:C12: 1.384
C12:O13: 1.361
O13:C4: 1.379
C12:C6: 1.396
C1-H14: 1.089
C1-H15: 1.088
C1-H16: 1.090
C2-H17: 1.094
C3-H18: 1.091
C3-H19: 1.089
C3-H20: 1.089
C5-H21: 1.076
C7-H22: 1.081
C8-H23: 1.081
S10-H24: 1.336
C11-H25: 1.080

angle: value (degrees)
C1-C2-C3: 111.2
C1-C2-C4: 110.7
C3-C2-C4: 110.8
C2-C4-C5: 133.3
C2-C4-O13: 115.3
C5-C4-O13: 111.3
C4-C5-C6: 106.5
C5-C6-C7: 136.2
C5-C6-C12: 105.3
C7-C6-C12: 118.5
C6-C7-C8: 118.7
C7-C8-C9: 121.3
C8-C9-S10: 116.8
C8-C9-C11: 120.9

**C=CN(C(=O)O[C@H](F)Cl)/C(=C/O)c1conn1**

bond: length (Å)
C1=C2: 1.331
C2-N3: 1.411
N3-C4: 1.369
C4=O5: 1.202
C4-O6: 1.369
O6-C7: 1.387
C7-F8: 1.349
C7-Cl9: 1.753
N3-C10: 1.425
C10=C11: 1.345
C11-O12: 1.336
C10-C13: 1.448
C13:C14: 1.358
C14:O15: 1.337
O15:N16: 1.400
N16:N17: 1.261
N17:C13: 1.381
C1-H18: 1.079
C1-H19: 1.078
C2-H20: 1.079
C7-H21: 1.083
C11-H22: 1.081
O12-H23: 0.972
C14-H24: 1.074

angle: value (degrees)
C1-C2-N3: 124.1
C2-N3-C4: 117.6
C2-N3-C10: 120.2
C4-N3-C10: 121.9
N3-C4-O5: 125.9
N3-C4-O6: 110.1
O5-C4-O6: 124.1
C4-O6-C7: 114.2
O6-C7-F8: 108.8
O6-C7-Cl9: 107.4
F8-C7-Cl9: 109.2
N3-C10-C11: 119.1
N3-C10-C13: 116.9
C11-C10-C13: 123.9

**C/C=C/C=C/C=C/F**

bond: length (Å)
C1-C2: 1.493
C2=C3: 1.341
C3-C4: 1.447
C4=C5: 1.346
C5-C6: 1.446
C6=C7: 1.332
C7-F8: 1.341
C1-H9: 1.091
C1-H10: 1.091
C1-H11: 1.088
C2-H12: 1.086
C3-H13: 1.086
C4-H14: 1.085
C5-H15: 1.085
C6-H16: 1.082
C7-H17: 1.080

angle: value (degrees)
C1-C2-C3: 124.7
C2-C3-C4: 123.6
C3-C4-C5: 123.9
C4-C5-C6: 123.5
C5-C6-C7: 122.2
C6-C7-F8: 121.4

**C/C=C/C=C/C=C\F**

bond: length (Å)
C1-C2: 1.493
C2=C3: 1.341
C3-C4: 1.447
C4=C5: 1.347
C5-C6: 1.446
C6=C7: 1.333
C7-F8: 1.344
C1-H9: 1.091
C1-H10: 1.088
C1-H11: 1.091
C2-H12: 1.086
C3-H13: 1.086
C4-H14: 1.086
C5-H15: 1.083
C6-H16: 1.082
C7-H17: 1.078

angle: value (degrees)
C1-C2-C3: 124.4
C2-C3-C4: 123.8
C3-C4-C5: 123.6
C4-C5-C6: 123.2
C5-C6-C7: 124.7
C6-C7-F8: 121.5